## Deprotonation enthalpies of CCCC(=O)OCN, computed (isolated molecules, 298.15 K, ±1.9 kJ/mol)

| ion formed | atom | deprotonation enthalpy (kJ/mol) |
| --- | --- | --- |
| CC[CH-]C(=O)OCN | C | 1552 |